A molecule relaxed and distorted, calculated positions (Å). Atoms in the order of the SMILES, hydrogens last

C=C[C@H](CCO)S/C=C/C(C)C:

0.275 eV higher:
Positions:
C1 -2.613 2.058 0.603
C2 -2.425 1.089 1.499
C3 -1.105 0.649 2.055
C4 0.080 1.527 1.677
C5 1.422 0.979 2.142
O6 1.424 0.625 3.516
S7 -0.842 -1.120 1.650
C8 -0.548 -0.992 -0.074
C9 0.395 -1.709 -0.689
C10 0.666 -1.727 -2.167
C11 -0.226 -0.788 -2.963
C12 2.117 -1.402 -2.306
H13 -3.609 2.297 0.256
H14 -1.798 2.645 0.204
H15 -3.279 0.533 1.865
H16 -1.183 0.618 3.145
H17 0.125 1.650 0.592
H18 -0.086 2.514 2.113
H19 2.186 1.746 2.020
H20 1.704 0.122 1.528
H21 1.064 -0.264 3.576
H22 -1.222 -0.338 -0.614
H23 1.040 -2.340 -0.083
H24 0.486 -2.750 -2.516
H25 -1.281 -1.033 -2.845
H26 -0.079 0.246 -2.644
H27 0.018 -0.846 -4.023
H28 2.788 -2.084 -1.848
H29 2.390 -1.505 -3.468
H30 2.365 -0.390 -2.097

Relaxed:
Positions:
C1 -2.613 2.058 0.603
C2 -2.425 1.089 1.499
C3 -1.105 0.649 2.055
C4 0.080 1.527 1.677
C5 1.422 0.979 2.142
O6 1.424 0.625 3.516
S7 -0.842 -1.120 1.650
C8 -0.548 -0.992 -0.074
C9 0.395 -1.709 -0.689
C10 0.666 -1.727 -2.167
C11 -0.226 -0.788 -2.963
C12 2.142 -1.411 -2.411
H13 -3.609 2.297 0.256
H14 -1.798 2.645 0.204
H15 -3.279 0.533 1.865
H16 -1.183 0.618 3.145
H17 0.125 1.650 0.592
H18 -0.086 2.514 2.113
H19 2.186 1.746 2.020
H20 1.704 0.122 1.528
H21 1.064 -0.264 3.576
H22 -1.222 -0.338 -0.614
H23 1.040 -2.340 -0.083
H24 0.486 -2.750 -2.516
H25 -1.281 -1.033 -2.845
H26 -0.079 0.246 -2.644
H27 0.018 -0.846 -4.023
H28 2.788 -2.084 -1.848
H29 2.390 -1.505 -3.468
H30 2.365 -0.390 -2.097